Bond dissociation enthalpies of O=[N+]([O-])CNS(=O)(=O)c1cccc(O)c1, calculated (isolated molecules, 298.15 K, from a machine-learned potential, ±0.03 eV):

bond: radicals formed | bond dissociation enthalpy (eV)
C-N: [CH2][N+](=O)[O-] + [NH]S(=O)(=O)c1cccc(O)c1 | 4.033
N-S: [NH]C[N+](=O)[O-] + O=[S](=O)c1cccc(O)c1 | 3.197
C-S: O=[N+]([O-])CN[S](=O)=O + Oc1c[c]ccc1 | 3.783
C-O: O=[N+]([O-])CNS(=O)(=O)c1c[c]ccc1 + hydroxyl radical ([OH]) | 4.876
C-H: O=[N+]([O-])[CH]NS(=O)(=O)c1cccc(O)c1 + hydrogen atom ([H]) | 3.936
N-H: O=[N+]([O-])C[N]S(=O)(=O)c1cccc(O)c1 + hydrogen atom ([H]) | 4.666
C-H: O=[N+]([O-])CNS(=O)(=O)c1[c]ccc(O)c1 + hydrogen atom ([H]) | 5.020
C-H: O=[N+]([O-])CNS(=O)(=O)c1c[c]cc(O)c1 + hydrogen atom ([H]) | 4.917
C-H: O=[N+]([O-])CNS(=O)(=O)c1cc[c]c(O)c1 + hydrogen atom ([H]) | 4.949
O-H: [O]c1cccc(S(=O)(=O)NC[N+](=O)[O-])c1 + hydrogen atom ([H]) | 3.926
C-H: O=[N+]([O-])CNS(=O)(=O)c1[c]c(O)ccc1 + hydrogen atom ([H]) | 4.996
C-N: O=[N+][O-] + [CH2]NS(=O)(=O)c1cccc(O)c1 | 2.492